# Bonds broken and formed, computed (gas phase, 298.15 K, bond dissociation enthalpies in kJ/mol, ±2 kJ/mol)

COc1cnnc(S)c1 + F (hydrogen fluoride) → Fc1cnnc(S)c1 + CO (methanol): ΔH 43.1 kJ/mol
  broken: C-O in COc1cnnc(S)c1 429.8, F-H in F (hydrogen fluoride) 570.3
  formed: C-F in Fc1cnnc(S)c1 518.9, O-H in CO (methanol) 438.1